# Conformers of C=C/C=C(\Cl)C(=O)[Si](C)(C)C (computed, isolated molecules, atoms numbered as in the SMILES, hydrogens last, ±0.1 kcal/mol)

conformer: shape, ΔE (kcal/mol)
1: C1-C2-C3-C4 180°; C3-C4-C6-O7 1°; C4-C6-Si8-C9 62°, 0.00
2: C1-C2-C3-C4 -180°; C3-C4-C6-O7 -4°; C4-C6-Si8-C9 113°, 1.44
3: C1-C2-C3-C4 179°; C3-C4-C6-O7 2°; C4-C6-Si8-C9 1°, 1.47